One bond to hydrogen stretched or pressed: calculated positions (Å) and forces (eV/Å, ±0.009); atoms in the order of the SMILES, hydrogens last

molecule,bond,relaxed length (Å),length (Å),"force on H, away from its neighbour (eV/Å)",energy above the relaxed shape (eV)
C#CCCOCOCO,C3–H11,1.08,1.00,3.74,0.15
CO/C(C)=N\CC#N,C1–H9,1.08,1.30,-4.10,0.54
C=C[C@H](S)OC/C=C\N,N9–H19,1.00,1.11,-3.28,0.18
C=C(/C=C/CN)SC,C8–H18,1.09,1.31,-3.94,0.52
CC#CC/C(O)=C/C1CC1,C10–H22,1.08,1.18,-2.79,0.17
C#CCC[C@H](C=O)N(C)C,C10–H21,1.08,0.99,3.74,0.15

## C#CCCOCOCO

atom,x (Å),y (Å),z (Å),Fx (eV/Å),Fy (eV/Å),Fz (eV/Å)
C1,1.22,-1.19,2.44,0.01,0.00,-0.02
C2,1.51,-1.23,1.27,-0.07,-0.03,0.06
C3,1.83,-1.26,-0.16,-2.89,-1.92,0.60
C4,0.70,-0.71,-1.01,-0.08,-0.04,-0.04
O5,0.55,0.66,-0.67,0.01,0.00,0.02
C6,-0.52,1.28,-1.35,0.00,0.03,-0.02
O7,-1.77,0.82,-0.94,0.01,-0.02,0.01
C8,-2.05,1.08,0.42,-0.06,0.01,0.00
O9,-1.64,0.07,1.28,0.04,-0.01,0.00
H10,0.96,-1.17,3.47,0.00,0.00,0.01
H11,2.66,-0.73,-0.33,3.10,1.98,-0.65
H12,2.03,-2.29,-0.46,-0.07,-0.01,0.02
H13,0.95,-0.80,-2.07,0.00,0.00,0.01
H14,-0.23,-1.25,-0.82,-0.01,0.01,0.00
H15,-0.46,1.08,-2.42,0.00,0.00,0.02
H16,-0.40,2.34,-1.14,0.00,-0.01,0.00
H17,-3.13,1.14,0.50,0.02,0.00,-0.01
H18,-1.60,2.05,0.69,0.01,0.01,0.00
H19,-0.68,0.08,1.33,-0.03,0.00,0.00

## CO/C(C)=N\CC#N

atom,x (Å),y (Å),z (Å),Fx (eV/Å),Fy (eV/Å),Fz (eV/Å)
C1,1.69,1.05,0.38,3.20,-1.47,-0.46
O2,0.81,-0.05,0.19,0.26,0.05,0.01
C3,-0.53,0.15,0.26,-0.08,0.00,-0.01
C4,-1.05,1.48,0.68,-0.03,-0.01,0.00
N5,-1.33,-0.80,-0.02,0.05,0.04,0.03
C6,-0.72,-2.07,-0.42,-0.01,-0.03,-0.02
C7,-0.06,-1.99,-1.73,0.00,0.00,-0.01
N8,0.44,-1.92,-2.77,-0.01,0.00,0.01
H9,2.89,0.57,0.22,-3.76,1.55,0.51
H10,1.60,1.46,1.38,0.17,-0.09,0.01
H11,1.51,1.83,-0.36,0.16,-0.08,-0.06
H12,-0.74,2.26,-0.02,0.01,0.01,-0.02
H13,-2.13,1.43,0.70,0.02,0.01,0.00
H14,-0.68,1.75,1.67,0.01,0.01,0.02
H15,0.02,-2.40,0.31,-0.01,0.01,0.00
H16,-1.50,-2.82,-0.48,0.02,0.01,0.00

## C=C[C@H](S)OC/C=C\N

atom,x (Å),y (Å),z (Å),Fx (eV/Å),Fy (eV/Å),Fz (eV/Å)
C1,-0.25,2.18,-2.46,-0.01,0.01,-0.03
C2,-0.45,0.88,-2.24,-0.01,-0.01,0.03
C3,-0.37,0.24,-0.90,0.00,0.03,0.00
S4,-1.98,-0.61,-0.53,0.00,0.00,0.00
O5,-0.02,1.18,0.06,-0.01,-0.01,-0.03
C6,0.28,0.65,1.36,0.02,0.02,0.02
C7,1.38,-0.35,1.37,0.02,-0.01,0.01
C8,1.22,-1.67,1.57,-0.15,0.05,-0.05
N9,0.02,-2.32,1.83,-2.57,1.49,-0.79
H10,-0.32,2.58,-3.46,0.00,-0.01,0.02
H11,-0.01,2.85,-1.65,0.00,0.00,0.00
H12,-0.69,0.21,-3.05,0.00,0.00,-0.01
H13,0.33,-0.60,-0.91,0.01,-0.01,0.00
H14,-2.73,0.49,-0.64,-0.01,0.01,0.00
H15,-0.64,0.23,1.78,0.00,0.01,0.00
H16,0.54,1.53,1.94,-0.01,-0.02,-0.01
H17,2.39,0.01,1.22,0.00,0.01,0.01
H18,2.08,-2.31,1.59,0.00,-0.02,0.00
H19,-0.91,-1.82,1.50,2.77,-1.52,0.89
H20,0.02,-3.30,1.62,-0.08,-0.01,-0.06

## C=C(/C=C/CN)SC

atom,x (Å),y (Å),z (Å),Fx (eV/Å),Fy (eV/Å),Fz (eV/Å)
C1,-0.05,-2.56,-1.55,0.02,0.00,-0.03
C2,-0.01,-1.25,-1.24,-0.03,0.01,0.00
C3,-0.62,-0.75,0.00,0.00,0.01,-0.02
C4,-0.83,0.54,0.29,0.00,0.00,0.01
C5,-1.47,0.99,1.57,0.00,-0.01,0.04
N6,-0.55,1.88,2.28,-0.02,0.01,-0.01
S7,0.73,-0.12,-2.39,0.14,-0.01,0.11
C8,2.11,0.49,-1.41,2.03,-2.73,0.65
H9,0.40,-2.93,-2.46,0.00,0.00,0.01
H10,-0.56,-3.26,-0.90,0.00,0.00,0.01
H11,-0.92,-1.51,0.70,0.00,-0.01,0.01
H12,-0.53,1.31,-0.40,0.00,0.00,0.00
H13,-2.36,1.57,1.34,0.00,0.00,-0.01
H14,-1.79,0.12,2.15,0.01,0.01,-0.01
H15,-1.00,2.27,3.10,0.00,-0.01,-0.01
H16,0.25,1.35,2.62,0.01,-0.01,0.01
H17,1.77,0.98,-0.50,0.10,-0.16,0.08
H18,2.92,-0.49,-1.11,-2.39,3.01,-0.85
H19,2.64,1.21,-2.03,0.12,-0.14,0.02

## CC#CC/C(O)=C/C1CC1

atom,x (Å),y (Å),z (Å),Fx (eV/Å),Fy (eV/Å),Fz (eV/Å)
C1,2.82,-2.50,-1.93,0.02,-0.01,0.01
C2,1.44,-2.08,-1.68,-0.05,0.02,0.01
C3,0.31,-1.72,-1.47,0.03,-0.01,-0.01
C4,-1.07,-1.30,-1.22,0.00,-0.02,0.01
C5,-1.23,-0.31,-0.11,-0.05,0.00,-0.01
O6,-2.54,0.02,0.03,0.02,-0.04,-0.04
C7,-0.25,0.19,0.65,0.00,0.01,0.03
C8,-0.50,1.19,1.73,0.05,0.00,-0.06
C9,-1.21,2.49,1.40,0.05,0.01,-0.05
C10,0.26,2.48,1.72,1.59,0.34,-2.02
H11,3.48,-2.15,-1.14,0.00,0.00,0.00
H12,3.18,-2.10,-2.88,0.00,0.00,-0.01
H13,2.88,-3.58,-1.97,0.00,0.00,0.00
H14,-1.49,-0.86,-2.13,0.00,0.00,-0.01
H15,-1.69,-2.17,-0.99,0.01,0.02,0.00
H16,-2.60,0.69,0.73,-0.01,0.03,0.03
H17,0.76,-0.15,0.47,0.02,0.00,0.00
H18,-0.70,0.78,2.71,0.01,0.00,0.00
H19,-1.88,2.90,2.14,-0.01,0.02,0.01
H20,-1.49,2.66,0.37,-0.01,0.00,0.00
H21,0.58,2.89,2.67,0.07,0.03,-0.04
H22,1.01,2.65,0.82,-1.74,-0.40,2.14

## C#CCC[C@H](C=O)N(C)C

atom,x (Å),y (Å),z (Å),Fx (eV/Å),Fy (eV/Å),Fz (eV/Å)
C1,1.12,2.50,2.30,0.02,0.04,0.01
C2,0.74,1.35,2.32,-0.01,-0.04,-0.01
C3,0.28,-0.04,2.29,0.03,0.00,0.03
C4,0.33,-0.63,0.88,0.03,0.02,0.00
C5,-0.60,0.10,-0.09,0.02,-0.01,-0.03
C6,-2.06,-0.24,0.14,-0.01,0.01,0.01
O7,-2.47,-0.97,1.00,0.00,-0.01,0.01
N8,-0.34,-0.09,-1.52,-0.02,-0.09,0.00
C9,-0.25,-1.49,-1.89,-0.03,-0.01,0.00
C10,0.82,0.65,-1.98,0.40,-3.40,-0.83
H11,1.46,3.50,2.31,-0.01,-0.01,0.00
H12,-0.73,-0.09,2.68,-0.01,0.00,0.00
H13,0.91,-0.63,2.95,-0.02,0.01,-0.02
H14,1.35,-0.58,0.50,-0.02,-0.01,0.00
H15,0.04,-1.68,0.94,-0.01,-0.01,0.00
H16,-0.52,1.18,0.09,0.00,0.02,0.01
H17,-2.74,0.24,-0.58,0.00,0.00,-0.01
H18,-0.26,-1.58,-2.97,0.00,0.01,0.00
H19,0.67,-1.98,-1.51,0.01,0.00,0.01
H20,-1.11,-2.04,-1.50,-0.01,0.00,0.00
H21,0.72,1.61,-1.75,-0.40,3.62,0.86
H22,1.76,0.28,-1.56,0.01,-0.07,-0.02
H23,0.88,0.55,-3.07,0.01,-0.06,-0.01